## Isomers (computed, isolated molecules, 298.15 K)

### C10H19NO3S (±1 kJ/mol)

isomer,enthalpy above the lowest of these (kJ/mol)
CC[C@@H]1CC[C@@H](C(N)=O)[C@H](S(C)(=O)=O)C1,0
CC[C@@H]1CC[C@H](C(N)=O)[C@H](S(C)(=O)=O)C1,6
CC[C@@H]1CC[C@@H](C(N)=O)[C@@H](S(C)(=O)=O)C1,9

### C11H13ClN2 (±3 kJ/mol)

isomer,enthalpy above the lowest of these (kJ/mol)
CC[C@@](N)(C#N)Cc1ccc(Cl)cc1,0
N#CCC[C@@H](CN)c1ccc(Cl)cc1,12
CN(C)[C@@H](Cl)Cc1ccc(C#N)cc1,32

### C10H13N5O6 (±4 kJ/mol)

isomer,enthalpy above the lowest of these (kJ/mol)
COc1n[nH]c(C(=O)N2OC[C@@H](C(=O)O/C=N\O)[C@@H]2C)n1,0
Cc1onnc1C(=O)Oc1oc(CCNO)nc1NCO,17

### C8H17ClF2N6O2 (±1.2 kJ/mol)

isomer,enthalpy above the lowest of these (kJ/mol)
NC[C@@H]1[C@@](Cl)(NO)[C@@H](NN)CN(C(F)F)[C@@]1(N)C=O,0
NC[C@@H]1[C@@](Cl)(NO)[C@@H](NN)CN(C(F)F)[C@]1(N)C=O,2
NC[C@@H]1[C@@](Cl)(NO)[C@H](NN)CN(C(F)F)[C@@]1(N)C=O,15
NC[C@@H]1[C@@](Cl)(NO)[C@H](NN)CN(C(F)F)[C@]1(N)C=O,18